Computed enthalpies of homolysis (isolated molecules, 298.15 K, ±1.8 kJ/mol)

OCC=S:

| bond | radicals formed | enthalpy of homolysis (kJ/mol) |
| --- | --- | --- |
| O-H | [O]CC=S + [H] | 455 |
| C-H | OC[C]=S + [H] | 392 |
| C-C | [CH2]O + [CH]=S | 352 |
| C-O | [OH] + [CH2]C=S | 320 |
| C-H | O[CH]C=S + [H] | 282 |

CCCO:

| bond | radicals formed | enthalpy of homolysis (kJ/mol) |
| --- | --- | --- |
| O-H | CCC[O] + [H] | 438 |
| C-H | [CH2]CCO + [H] | 425 |
| C-H | C[CH]CO + [H] | 414 |
| C-H | CC[CH]O + [H] | 398 |
| C-O | [CH2]CC + [OH] | 393 |
| C-C | [CH3] + [CH2]CO | 375 |
| C-C | [CH2]C + [CH2]O | 359 |

C=CCNC=CCN:

| bond | radicals formed | enthalpy of homolysis (kJ/mol) |
| --- | --- | --- |
| C-H | [CH]=CCNC=CCN + [H] | 466 |
| C-H | C=CCNC=[C]CN + [H] | 463 |
| C-H | C=[C]CNC=CCN + [H] | 452 |
| C-H | C=CCN[C]=CCN + [H] | 448 |
| N-H | C=CCNC=CC[NH] + [H] | 422 |
| C-N | C=CC[NH] + [CH]=CCN | 420 |
| C-C | [CH]=CNCC=C + [CH2]N | 397 |
| C-C | [CH]=C + [CH2]NC=CCN | 378 |
| N-H | C=CC[N]C=CCN + [H] | 357 |
| C-H | C=CCNC=C[CH]N + [H] | 330 |
| C-H | C=C[CH]NC=CCN + [H] | 313 |
| C-N | [CH2]C=CNCC=C + [NH2] | 287 |
| C-N | [CH2]C=C + [NH]C=CCN | 235 |

O=C(C=CCF)CCO:

| bond | radicals formed | enthalpy of homolysis (kJ/mol) |
| --- | --- | --- |
| C-H | O=C([C]=CCF)CCO + [H] | 469 |
| C-H | O=C(C=[C]CF)CCO + [H] | 461 |
| O-H | [O]CCC(=O)C=CCF + [H] | 451 |
| C-C | [CH]=CC(=O)CCO + [CH2]F | 430 |
| C-C | O=[C]CCO + [CH]=CCF | 411 |
| C-O | [CH2]CC(=O)C=CCF + [OH] | 402 |
| C-H | O=C(C=CCF)C[CH]O + [H] | 397 |
| C-F | [CH2]C=CC(=O)CCO + [F] | 394 |
| C-H | O=C([CH]CO)C=CCF + [H] | 390 |
| C-C | O=[C]C=CCF + [CH2]CO | 362 |
| C-C | [CH2]C(=O)C=CCF + [CH2]O | 347 |
| C-H | O=C(C=C[CH]F)CCO + [H] | 339 |